Relaxed molecules, calculated positions (Å). Atoms in no particular order

Positions:
H1 -3.18 -3.37 0.74
H2 2.55 1.51 0.21
C3 -0.56 0.04 -0.29
C4 0.44 -2.23 -0.33
C5 1.01 1.78 1.68
H6 1.73 2.01 2.46
C7 0.75 0.74 -0.65
H8 0.19 1.23 2.15
H9 -1.61 -3.73 -0.17
C10 1.66 0.98 0.56
H11 -1.59 2.16 -1.40
H12 -0.68 3.54 -2.21
H13 0.61 2.72 1.31
C14 -1.72 -1.87 0.82
C15 0.52 2.03 -1.39
H16 -1.13 -0.16 -1.20
C17 1.12 -2.98 -0.99
C18 -0.64 2.60 -1.68
C19 -2.20 -3.05 0.44
H20 -1.17 0.68 0.34
C21 -0.37 -1.30 0.45
H22 1.43 2.54 -1.70
H23 -2.33 -1.22 1.43
H24 1.30 0.08 -1.33
H25 2.01 0.02 0.94
H26 1.71 -3.64 -1.57
H27 0.16 -1.10 1.39

Bonds of each atom but hydrogen, with their lengths:
C3: C7 1.53, H16 1.09, H20 1.09, C21 1.54
C4: C17 1.21, C21 1.46
C5: H6 1.09, H8 1.09, C10 1.52, H13 1.09
C7: C3 1.53, C10 1.53, C15 1.50, H24 1.10
C10: H2 1.09, C5 1.52, C7 1.53, H25 1.09
C14: C19 1.33, C21 1.51, H23 1.08
C15: C7 1.50, C18 1.32, H22 1.09
C17: C4 1.21, H26 1.06
C18: H11 1.08, H12 1.08, C15 1.32
C19: H1 1.07, H9 1.09, C14 1.33
C21: C3 1.54, C4 1.46, C14 1.51, H27 1.10

Double bonds: C14=C19, C15=C18
Triple bond: C4#C17

C21 [C@H]: H27, C14, C3 anticlockwise seen from C4
C7 [C@@H]: H24, C15, C10 clockwise seen from C3

SMILES: C#C[C@H](C=C)C[C@@H](C=C)CC

Atoms in the order of the SMILES: C17, C4, C21, C14, C19, C3, C7, C15, C18, C10, C5


Positions:
C1 -1.08 -3.00 -0.67
H2 -0.37 -3.69 -1.12
H3 -1.33 -3.33 0.34
F4 -2.25 -3.08 -1.44
C5 1.09 2.98 1.19
H6 2.14 2.09 2.84
H7 -0.63 -1.51 1.39
H8 0.40 -0.18 -1.98
C9 0.21 2.76 0.14
C10 -0.40 -0.96 0.48
C11 0.11 0.40 0.70
H12 -1.15 -0.78 -2.58
C13 -0.28 1.48 -0.11
H14 -0.98 1.32 -0.91
C15 -0.24 -1.05 -2.04
H16 1.27 -0.17 2.41
C17 -0.57 -1.60 -0.68
C18 1.47 1.93 2.01
H19 -0.10 3.58 -0.49
H20 1.46 3.98 1.38
H21 0.26 -1.82 -2.63
C22 0.97 0.65 1.77

Bonds of each atom but hydrogen, with their lengths:
C1: H2 1.09, H3 1.09, F4 1.40, C17 1.49
F4: C1 1.40
C5: C9 1.39, C18 1.39, H20 1.08
C9: C5 1.39, C13 1.39, H19 1.08
C10: H7 1.09, C11 1.47, C17 1.34
C11: C10 1.47, C13 1.41, C22 1.40
C13: C9 1.39, C11 1.41, H14 1.07
C15: H8 1.08, H12 1.09, C17 1.50, H21 1.09
C17: C1 1.49, C10 1.34, C15 1.50
C18: C5 1.39, H6 1.08, C22 1.39
C22: C11 1.40, H16 1.08, C18 1.39

Double bond: C10=C17
Aromatic bonds: C5:C9, C5:C18, C9:C13, C11:C13, C11:C22, C18:C22

C17=C10 E: C1 and C11 on opposite sides

SMILES: C/C(=C\c1ccccc1)CF

Atoms in the order of the SMILES: C15, C17, C10, C11, C22, C18, C5, C9, C13, C1, F4


Positions:
O1 -0.41 2.17 -2.39
C2 -1.05 -1.32 0.79
H3 -0.95 0.10 3.97
H4 0.36 -1.29 2.48
O5 -0.72 -2.36 -2.01
C6 -1.32 -0.17 2.99
H7 -0.84 -0.19 -3.47
C8 2.30 1.02 -0.52
C9 1.09 1.52 0.12
C10 3.28 0.57 -1.07
C11 -0.40 1.09 -1.86
H12 4.14 0.19 -1.55
N13 -0.63 -0.12 -2.49
H14 0.98 2.59 -0.09
H15 0.89 -1.08 -0.11
H16 -1.04 -2.41 0.68
C17 -0.16 0.79 -0.38
H18 -1.02 1.19 0.16
C19 -0.53 -1.23 -1.66
C20 -0.13 -0.73 -0.28
H21 1.16 1.40 1.20
H22 -2.08 -0.99 0.62
C23 -0.61 -0.93 2.16
H24 -2.30 0.21 2.71

Bonds of each atom but hydrogen, with their lengths:
O1: C11 1.20
C2: H16 1.10, C20 1.53, H22 1.09, C23 1.49
O5: C19 1.20
C6: H3 1.08, C23 1.33, H24 1.09
C8: C9 1.46, C10 1.21
C9: C8 1.46, H14 1.10, C17 1.53, H21 1.09
C10: C8 1.21, H12 1.06
C11: O1 1.20, N13 1.38, C17 1.53
N13: H7 1.00, C11 1.38, C19 1.39
C17: C9 1.53, C11 1.53, H18 1.09, C20 1.52
C19: O5 1.20, N13 1.39, C20 1.52
C20: C2 1.53, H15 1.09, C17 1.52, C19 1.52
C23: C2 1.49, H4 1.08, C6 1.33

Double bonds: O1=C11, O5=C19, C6=C23
Triple bond: C8#C10

SMILES: C#CC[C@H]1C(=O)NC(=O)[C@@H]1CC=C

Atoms in the order of the SMILES: C10, C8, C9, C17, C11, O1, N13, C19, O5, C20, C2, C23, C6


Positions:
O1 1.79 -0.70 -0.34
N2 2.96 -0.11 0.11
H3 -4.10 -1.73 -1.32
H4 -2.09 -2.97 -2.03
H5 0.16 -2.16 -1.39
C6 -2.99 -0.21 -0.29
C7 -3.12 -1.37 -1.04
H8 -1.63 1.14 0.67
H9 5.01 3.25 2.33
C10 -1.73 0.24 0.08
C11 3.54 1.83 1.36
C12 -1.99 -2.07 -1.44
C13 -0.59 -0.46 -0.32
C14 0.73 0.03 0.06
C15 -0.73 -1.62 -1.08
C16 4.31 2.59 1.88
C17 2.58 0.97 0.76
H18 0.59 1.89 1.22
H19 -3.87 0.34 0.03
C20 1.16 1.11 0.77

Bonds of each atom but hydrogen, with their lengths:
O1: N2 1.39, C14 1.35
N2: O1 1.39, C17 1.32
C6: C7 1.39, C10 1.39, H19 1.09
C7: H3 1.08, C6 1.39, C12 1.39
C10: C6 1.39, H8 1.08, C13 1.40
C11: C16 1.20, C17 1.42
C12: H4 1.08, C7 1.39, C15 1.39
C13: C10 1.40, C14 1.46, C15 1.39
C14: O1 1.35, C13 1.46, C20 1.36
C15: H5 1.09, C12 1.39, C13 1.39
C16: H9 1.06, C11 1.20
C17: N2 1.32, C11 1.42, C20 1.43
C20: C14 1.36, C17 1.43, H18 1.07

Triple bond: C11#C16
Aromatic bonds: O1:N2, O1:C14, N2:C17, C6:C7, C6:C10, C7:C12, C10:C13, C12:C15, C13:C15, C14:C20, C17:C20

SMILES: C#Cc1cc(-c2ccccc2)on1

Atoms in the order of the SMILES: C16, C11, C17, C20, C14, C13, C15, C12, C7, C6, C10, O1, N2


Positions:
O1 -2.72 -2.17 -1.68
C2 0.51 -0.65 1.17
C3 -1.63 -1.31 -1.43
C4 -0.58 -0.07 0.53
C5 1.55 1.50 1.41
C6 -1.71 -0.10 -2.29
H7 0.45 3.17 0.62
H8 -2.67 -0.42 0.19
F9 2.35 3.59 2.15
H10 2.41 -0.33 2.12
H11 0.53 -1.72 1.34
H12 -1.43 1.78 -0.16
C13 1.58 0.13 1.61
N14 -1.78 0.84 -2.95
C15 0.47 2.10 0.77
C16 -0.31 -2.02 -1.76
H17 -2.65 -2.49 -2.59
C18 2.72 2.34 1.84
H19 0.55 -1.36 -1.69
F20 3.33 1.83 2.91
C21 -1.72 -0.93 0.05
C22 -0.59 1.31 0.33
F23 -0.40 -2.51 -3.02
F24 3.64 2.43 0.87
F25 -0.14 -3.07 -0.93
H26 -1.76 -1.86 0.60

Bonds of each atom but hydrogen, with their lengths:
O1: C3 1.41, H17 0.97
C2: C4 1.39, H11 1.08, C13 1.40
C3: O1 1.41, C6 1.49, C16 1.53, C21 1.53
C4: C2 1.39, C21 1.51, C22 1.39
C5: C13 1.38, C15 1.39, C18 1.50
C6: C3 1.49, N14 1.15
F9: C18 1.34
C13: C2 1.40, C5 1.38, H10 1.08
N14: C6 1.15
C15: C5 1.39, H7 1.08, C22 1.39
C16: C3 1.53, H19 1.09, F23 1.35, F25 1.35
C18: C5 1.50, F9 1.34, F20 1.33, F24 1.34
F20: C18 1.33
C21: C3 1.53, C4 1.51, H8 1.09, H26 1.08
C22: C4 1.39, H12 1.08, C15 1.39
F23: C16 1.35
F24: C18 1.34
F25: C16 1.35

Triple bond: C6#N14
Aromatic bonds: C2:C4, C2:C13, C4:C22, C5:C13, C5:C15, C15:C22

SMILES: N#C[C@](O)(Cc1ccc(C(F)(F)F)cc1)C(F)F

Atoms in the order of the SMILES: N14, C6, C3, O1, C21, C4, C22, C15, C5, C18, F20, F24, F9, C13, C2, C16, F25, F23


Positions:
C1 1.87 0.18 0.40
C2 -2.40 2.71 2.25
C3 1.35 -0.87 -0.48
H4 -0.40 -1.33 -3.35
C5 -0.11 1.74 0.31
H6 -3.28 2.73 1.62
C7 1.26 1.33 0.73
H8 -1.66 3.42 1.88
C9 1.59 -2.22 -0.17
C10 0.64 -0.57 -1.64
S11 -1.71 1.05 2.34
H12 -2.68 2.98 3.27
H13 -0.99 -0.23 0.50
C14 -1.26 0.81 0.60
H15 2.86 0.01 0.81
H16 2.16 -2.46 0.72
O17 -0.31 2.86 -0.13
H18 -2.11 1.04 -0.04
C19 1.10 -3.23 -0.97
H20 1.28 -4.26 -0.72
H21 1.79 2.07 1.31
H22 -0.02 -3.71 -2.75
C23 0.37 -2.92 -2.12
C24 0.15 -1.58 -2.45
H25 0.49 0.46 -1.92

Bonds of each atom but hydrogen, with their lengths:
C1: C3 1.47, C7 1.34, H15 1.08
C2: H6 1.08, H8 1.09, S11 1.80, H12 1.09
C3: C1 1.47, C9 1.41, C10 1.39
C5: C7 1.49, C14 1.51, O17 1.22
C7: C1 1.34, C5 1.49, H21 1.08
C9: C3 1.41, H16 1.08, C19 1.38
C10: C3 1.39, C24 1.38, H25 1.08
S11: C2 1.80, C14 1.81
C14: C5 1.51, S11 1.81, H13 1.08, H18 1.09
O17: C5 1.22
C19: C9 1.38, H20 1.08, C23 1.40
C23: C19 1.40, H22 1.08, C24 1.40
C24: H4 1.08, C10 1.38, C23 1.40

Double bonds: C1=C7, C5=O17
Aromatic bonds: C3:C9, C3:C10, C9:C19, C10:C24, C19:C23, C23:C24

C7=C1 Z: C5 and C3 on the same side

SMILES: CSCC(=O)/C=C\c1ccccc1

Atoms in the order of the SMILES: C2, S11, C14, C5, O17, C7, C1, C3, C9, C19, C23, C24, C10


Positions:
H1 0.05 3.31 0.85
H2 -2.02 2.58 -0.13
H3 2.19 0.30 -0.44
H4 -0.75 -4.10 -1.42
H5 1.51 2.33 0.87
C6 -0.43 -2.44 -0.63
O7 -0.41 -2.91 0.47
C8 0.17 -0.11 0.18
H9 1.62 -2.12 0.85
C10 -0.28 -0.98 -0.99
H11 -0.32 -0.47 1.09
H12 -2.29 0.93 -0.67
O13 2.15 -1.58 0.26
C14 -1.75 1.54 0.05
H15 0.41 -0.92 -1.83
C16 -0.24 1.36 -0.04
C17 0.43 2.29 0.97
H18 -1.26 -0.67 -1.37
C19 1.69 -0.25 0.35
H20 -2.10 1.27 1.05
O21 -0.65 -3.19 -1.73
H22 0.20 1.98 1.99
H23 1.99 0.19 1.30
H24 0.09 1.65 -1.04

Bonds of each atom but hydrogen, with their lengths:
C6: O7 1.20, C10 1.51, O21 1.35
O7: C6 1.20
C8: C10 1.53, H11 1.09, C16 1.54, C19 1.54
C10: C6 1.51, C8 1.53, H15 1.09, H18 1.10
O13: H9 0.96, C19 1.41
C14: H2 1.09, H12 1.09, C16 1.52, H20 1.09
C16: C8 1.54, C14 1.52, C17 1.53, H24 1.09
C17: H1 1.10, H5 1.09, C16 1.53, H22 1.09
C19: H3 1.08, C8 1.54, O13 1.41, H23 1.09
O21: H4 0.97, C6 1.35

Double bond: C6=O7

C8 [C@H]: H11, C19, C10 anticlockwise seen from C16

SMILES: CC(C)[C@H](CO)CC(=O)O

Atoms in the order of the SMILES: C17, C16, C14, C8, C19, O13, C10, C6, O7, O21


Positions:
H1 -1.53 2.26 -0.02
H2 1.34 -1.30 0.86
O3 -1.33 0.49 0.83
H4 1.81 0.10 -1.20
C5 -0.73 1.72 0.48
H6 -1.23 -1.51 -0.72
C7 0.43 1.50 -0.43
O8 -0.28 -0.32 1.43
C9 0.50 -0.82 0.35
H10 -0.45 2.27 1.38
C11 -0.24 -1.88 -0.44
H12 0.32 -2.15 -1.33
F13 -0.40 -3.02 0.33
H14 0.81 2.35 -0.99
C15 0.99 0.30 -0.52

Bonds of each atom but hydrogen, with their lengths:
O3: C5 1.41, O8 1.46
C5: H1 1.09, O3 1.41, C7 1.49, H10 1.09
C7: C5 1.49, H14 1.09, C15 1.33
O8: O3 1.46, C9 1.42
C9: H2 1.09, O8 1.42, C11 1.52, C15 1.50
C11: H6 1.09, C9 1.52, H12 1.09, F13 1.38
F13: C11 1.38
C15: H4 1.08, C7 1.33, C9 1.50

Double bond: C7=C15

SMILES: FC[C@H]1C=CCOO1

Atoms in the order of the SMILES: F13, C11, C9, C15, C7, C5, O3, O8